Reaction thermochemistry, calculated (gas phase, 298.15 K, ±4 kJ/mol)

reaction,type,ΔH (kJ/mol),Gibbs energy of reaction (kJ/mol)
NCC1CCN([N+](=O)[O-])C(=O)C1 + chlorine (ClCl) ⇌ NCC1CC(=O)N([N+](=O)[O-])C(Cl)C1 + hydrogen chloride (Cl),chlorination of a saturated carbon,-122.4,-118.3
c1ccc(-c2ccc(C3CO3)cc2)cc1 + nitric acid (O[N+](=O)[O-]) ⇌ O=[N+]([O-])c1cc(-c2ccccc2)ccc1C1CO1 + water (O),nitration of the aromatic ring with nitric acid,-118.4,-110.8